Calculated enthalpies of isomers (isolated molecules, 298.15 K):

**C11H22N4O3S (±0.04 eV)**

isomer,ΔH relative to the lowest isomer listed (eV)
NC/C(=N/[C@@H]1CCCC[C@@H]1O)[C@H]1C[C@H](S(N)(=O)=O)N1,1.732
CN[C@@H]1CN[C@@H](NCNC(=O)CC(=O)O)[C@@H](SC)C1,0.000

**C3H4F3O5P (±0.02 eV)**

isomer,ΔH relative to the lowest isomer listed (eV)
O=C(CC(F)(F)F)OP(=O)(O)O,0.000
O=P(O)(O)O/C=C\OC(F)(F)F,1.354

**C11H16N4O2S (±0.03 eV)**

isomer,ΔH relative to the lowest isomer listed (eV)
CS(=O)(=O)[C@@]1(/N=N/c2cccnc2)CCCNC1,0.886
CCC(C)(C)c1cc(/C=C(\C#N)S(N)(=O)=O)n[nH]1,0.000

**C8H14O2 (±0.009 eV)**

isomer,ΔH relative to the lowest isomer listed (eV)
CC(=O)O[C@@H]1C[C@@H]1C(C)C,0.035
CC(=O)O[C@@H]1C[C@H]1C(C)C,0.000

**C8H15NO4 (±0.01 eV)**

isomer,ΔH relative to the lowest isomer listed (eV)
C[C@@](O)(CO)[C@@]1(O)NCC[C@H]1C=O,0.127
C[C@@](O)(CO)[C@@]1(O)NCC[C@@H]1C=O,0.000
C[C@@](O)(CO)[C@]1(O)NCC[C@@H]1C=O,0.121
C[C@@](O)(CO)[C@]1(O)NCC[C@H]1C=O,0.095

**C9H18N2O2 (±0.02 eV)**

isomer,ΔH relative to the lowest isomer listed (eV)
COC(=O)C[C@@H](C)C1NCCCN1,0.000
CN(C)COC(=O)[C@@H]1CCCNC1,0.261
COC(=O)[C@@H]1CNC[C@@H](N(C)C)C1,0.527

**C8H8BrNO2S (±0.02 eV)**

isomer,ΔH relative to the lowest isomer listed (eV)
O=[N+]([O-])c1ccc([C@@H](Br)CS)cc1,2.828
CSc1cc(OC(C)=O)cc(Br)n1,0.149
C#C[C@@H]1C[C@](Br)(C=C)N(C(=O)O)S1,2.479
O=[N+]([O-])c1ccc(CSCBr)cc1,2.932
C=Cc1cc(S(C)(=O)=O)cc(Br)n1,1.311
NC(=O)Sc1cc(CO)ccc1Br,0.000

**C7H15B (±0.016 eV)**

isomer,ΔH relative to the lowest isomer listed (eV)
C=CCCBC(C)C,0.000
CC(C)BCC1CC1,0.262
CCCBC1CCC1,0.199